## Calculated bond lengths and angles of C/C(=C/CC(=O)O)C(C)C (gas phase, atoms numbered as in the SMILES, hydrogens last)

bond	length (Å)
C1-C2	1.503
C2=C3	1.339
C3-C4	1.510
C4-C5	1.505
C5=O6	1.204
C5-O7	1.350
C2-C8	1.512
C8-C9	1.530
C8-C10	1.528
C1-H11	1.088
C1-H12	1.091
C1-H13	1.091
C3-H14	1.083
C4-H15	1.086
C4-H16	1.088
O7-H17	0.965
C8-H18	1.089
C9-H19	1.090
C9-H20	1.090
C9-H21	1.090
C10-H22	1.089
C10-H23	1.090
C10-H24	1.090

angle	value (degrees)
C1-C2-C3	119.8
C1-C2-C8	117.3
C3-C2-C8	123.0
C2-C3-C4	125.5
C3-C4-C5	110.1
C4-C5-O6	125.7
C4-C5-O7	111.8
O6-C5-O7	122.5
C2-C8-C9	110.8
C2-C8-C10	111.7
C9-C8-C10	110.6